## Acidities of CSCCCCCOC(C)=O, computed (gas phase, 298.15 K, from a machine-learned potential, ±0.5 kcal/mol)

ion formed	atom	deprotonation enthalpy (kcal/mol)
[CH2-]C(=O)OCCCCCSC	C	368.1